Fish of single atoms of Si, Si15, calculated

Start (Å):
Si 5.86 0.02 0.05
Si 4.13 0.94 0.11
Si 2.19 1.93 0.03
Si 0.35 2.81 -0.02
Si -1.36 1.79 -0.02
Si -2.82 0.44 0.03
Si -4.53 -1.04 -0.03
Si -5.97 -2.12 -0.13
Si -5.83 -0.07 0.02
Si -5.94 1.99 -0.03
Si -4.51 1.00 0.17
Si -1.29 -1.75 -0.07
Si 0.40 -2.89 -0.05
Si 2.14 -1.85 0.03
Si 4.04 -0.88 -0.08

Relaxed: Si15
Energy released: 33.3 eV, ±2%

Relaxed positions (Å):
Si 2.25 -1.75 -2.59
Si 0.39 -0.49 -2.72
Si -0.66 0.18 -0.69
Si -1.31 2.45 -0.28
Si -0.55 1.44 1.82
Si -2.09 0.57 3.26
Si -2.29 -1.54 -0.25
Si -2.00 -0.93 -2.62
Si -2.82 1.13 -1.73
Si -3.80 2.37 -0.06
Si -2.86 0.51 0.95
Si -0.16 -0.98 2.99
Si -0.17 -1.89 0.82
Si 1.44 0.19 1.62
Si 1.49 -0.95 -0.52